Computed enthalpies of homolysis (gas phase, 298.15 K, from a machine-learned potential, ±2 kJ/mol)

c1coc(OCc2ccc3ccnnc3c2)c1:

bond	radicals formed	enthalpy of homolysis (kJ/mol)
C-O	[O]c1ccco1 + [CH2]c1ccc2ccnnc2c1	140.9
C-H	[CH](Oc1ccco1)c1ccc2ccnnc2c1 + [H] (hydrogen atom)	355.8
C-C	[CH2]Oc1ccco1 + [c]1ccc2ccnnc2c1	427.1
C-O	[c]1ccco1 + [O]Cc1ccc2ccnnc2c1	455.9
C-H	[c]1cc2ccc(COc3ccco3)cc2nn1 + [H] (hydrogen atom)	462.9
C-H	[c]1cnnc2cc(COc3ccco3)ccc12 + [H] (hydrogen atom)	466.9
C-H	[c]1cc(COc2ccco2)cc2nnccc12 + [H] (hydrogen atom)	473.9
C-H	[c]1cc2ccnnc2cc1COc1ccco1 + [H] (hydrogen atom)	477.2
C-H	[c]1c(COc2ccco2)ccc2ccnnc12 + [H] (hydrogen atom)	482.8
C-H	[c]1coc(OCc2ccc3ccnnc3c2)c1 + [H] (hydrogen atom)	501.0
C-H	[c]1ccc(OCc2ccc3ccnnc3c2)o1 + [H] (hydrogen atom)	505.8
C-H	[c]1ccoc1OCc1ccc2ccnnc2c1 + [H] (hydrogen atom)	505.8

N#CCC(=O)NCCl:

bond	radicals formed	enthalpy of homolysis (kJ/mol)
C-Cl	[CH2]NC(=O)CC#N + [Cl] (chlorine atom)	323.8
C-C	[CH2]C#N + O=[C]NCCl	337.5
C-H	N#C[CH]C(=O)NCCl + [H] (hydrogen atom)	383.0
C-H	N#CCC(=O)N[CH]Cl + [H] (hydrogen atom)	397.8
C-N	N#CCC([NH])=O + [CH2]Cl	406.7
C-N	N#CC[C]=O + [NH]CCl	415.3
N-H	N#CCC(=O)[N]CCl + [H] (hydrogen atom)	471.0
C-C	[C]#N + [CH2]C(=O)NCCl	489.5